Enthalpies of homolysis, calculated (gas phase, 298.15 K, some bonds left out, ±0.5 kcal/mol)

CC(=O)OC(=O)C1CC1

bond: radicals formed, enthalpy of homolysis (kcal/mol)
C-O: CC([O])=O + O=[C]C1CC1, 89.6
C-O: C[C]=O (acetyl radical) + [O]C(=O)C1CC1, 89.8
C-C: [CH3] (methyl radical) + O=[C]OC(=O)C1CC1, 90.4
C-H: [CH2]C(=O)OC(=O)C1CC1 + [H] (hydrogen atom), 97.7
C-C: CC(=O)O[C]=O + [CH]1CC1, 101.1
C-H: CC(=O)OC(=O)[C]1CC1 + [H] (hydrogen atom), 106.4
C-H: CC(=O)OC(=O)C1[CH]C1 + [H] (hydrogen atom), 109.9

CC(C)(C)C(=O)C1CC1

C-C: [CH3] (methyl radical) + C[C](C)C(=O)C1CC1, 78.5
C-C: C[C](C)C (tert-butyl radical) + O=[C]C1CC1, 80.9
C-C: CC(C)(C)[C]=O + [CH]1CC1, 94.3
C-H: [CH2]C(C)(C)C(=O)C1CC1 + [H] (hydrogen atom), 101.3
C-H: CC(C)(C)C(=O)[C]1CC1 + [H] (hydrogen atom), 105.4
C-H: CC(C)(C)C(=O)C1[CH]C1 + [H] (hydrogen atom), 109.3

CC(C)C(=O)C1CC1

C-C: [CH3] (methyl radical) + C[CH]C(=O)C1CC1, 80.0
C-C: C[CH]C (isopropyl radical) + O=[C]C1CC1, 82.7
C-H: C[C](C)C(=O)C1CC1 + [H] (hydrogen atom), 88.9
C-C: CC(C)[C]=O + [CH]1CC1, 95.3
C-H: [CH2]C(C)C(=O)C1CC1 + [H] (hydrogen atom), 101.3
C-H: CC(C)C(=O)[C]1CC1 + [H] (hydrogen atom), 105.7
C-H: CC(C)C(=O)C1[CH]C1 + [H] (hydrogen atom), 109.3

CN(C)C(=O)C1CC1

C-N: [CH3] (methyl radical) + C[N]C(=O)C1CC1, 87.1
C-N: C[N]C + O=[C]C1CC1, 89.5
C-H: [CH2]N(C)C(=O)C1CC1 + [H] (hydrogen atom), 92.1
C-C: CN(C)[C]=O + [CH]1CC1, 95.4
C-H: CN(C)C(=O)[C]1CC1 + [H] (hydrogen atom), 105.5
C-H: CN(C)C(=O)C1[CH]C1 + [H] (hydrogen atom), 108.9

CP(C)C(=O)C1CC1

C-P: C[P]C + O=[C]C1CC1, 64.8
C-P: [CH3] (methyl radical) + C[P]C(=O)C1CC1, 72.7
C-C: CP(C)[C]=O + [CH]1CC1, 88.9
C-H: [CH2]P(C)C(=O)C1CC1 + [H] (hydrogen atom), 96.8
C-H: CP(C)C(=O)[C]1CC1 + [H] (hydrogen atom), 105.1
C-H: CP(C)C(=O)C1[CH]C1 + [H] (hydrogen atom), 110.8

CS(=O)(=O)C(=O)C1CC1

C-S: C[S](=O)=O + O=[C]C1CC1, 59.9
C-S: [CH3] (methyl radical) + O=C(C1CC1)[S](=O)=O, 69.5
C-H: CS(=O)(=O)C(=O)[C]1CC1 + [H] (hydrogen atom), 104.7
C-H: [CH2]S(=O)(=O)C(=O)C1CC1 + [H] (hydrogen atom), 105.1
C-H: CS(=O)(=O)C(=O)C1[CH]C1 + [H] (hydrogen atom), 110.0

CSC(=O)C1CC1

C-S: C[S] + O=[C]C1CC1, 75.9
C-S: [CH3] (methyl radical) + O=C([S])C1CC1, 77.7
C-C: CS[C]=O + [CH]1CC1, 94.8
C-H: [CH2]SC(=O)C1CC1 + [H] (hydrogen atom), 95.4
C-H: CSC(=O)[C]1CC1 + [H] (hydrogen atom), 106.7
C-H: CSC(=O)C1[CH]C1 + [H] (hydrogen atom), 109.5

N#CCC(=O)C1CC1

C-C: [CH2]C#N + O=[C]C1CC1, 75.6
C-H: N#C[CH]C(=O)C1CC1 + [H] (hydrogen atom), 89.0
C-C: N#CC[C]=O + [CH]1CC1, 98.4
C-H: N#CCC(=O)[C]1CC1 + [H] (hydrogen atom), 104.8
C-H: N#CCC(=O)C1[CH]C1 + [H] (hydrogen atom), 109.7
C-C: [C]#N + [CH2]C(=O)C1CC1, 112.6